Tautomers, computed (isolated molecules, 298.15 K, from a machine-learned potential, ±0.2 kcal/mol)

tautomer A: tautomer B | ΔH (A to B) (kcal/mol) | ΔG (A to B) (kcal/mol)
- O=C(F)CBr: OC(F)=CBr | 20.1 | 20.7